## Effects of one substituent, computed (isolated molecules, 298.15 K, from a machine-learned potential, ±0.02 eV)

### Bond dissociation enthalpy

{"substituent": "bromo", "molecule": "N=C(Br)Cc1ccccc1", "product": "N=C(Br)[CH]c1ccccc1 + [H]", "bond_dissociation_enthalpy_ev": 3.630}
{"substituent": "H", "molecule": "N=CCc1ccccc1", "product": "N=C[CH]c1ccccc1 + [H]", "bond_dissociation_enthalpy_ev": 3.689}
{"substituent": "formyl", "molecule": "N=C(C=O)Cc1ccccc1", "product": "N=C([CH]c1ccccc1)C=O + [H]", "bond_dissociation_enthalpy_ev": 3.705}
{"substituent": "4-fluorophenyl", "molecule": "N=C(Cc1ccccc1)c1ccc(F)cc1", "product": "N=C([CH]c1ccccc1)c1ccc(F)cc1 + [H]", "bond_dissociation_enthalpy_ev": 3.714}
{"substituent": "allyl", "molecule": "C=CCC(=N)Cc1ccccc1", "product": "C=CCC(=N)[CH]c1ccccc1 + [H]", "bond_dissociation_enthalpy_ev": 3.728}
{"substituent": "ethynyl", "molecule": "C#CC(=N)Cc1ccccc1", "product": "C#CC(=N)[CH]c1ccccc1 + [H]", "bond_dissociation_enthalpy_ev": 3.764}
{"substituent": "phenoxy", "molecule": "N=C(Cc1ccccc1)Oc1ccccc1", "product": "N=C([CH]c1ccccc1)Oc1ccccc1 + [H]", "bond_dissociation_enthalpy_ev": 3.784}
{"substituent": "methoxy", "molecule": "COC(=N)Cc1ccccc1", "product": "COC(=N)[CH]c1ccccc1 + [H]", "bond_dissociation_enthalpy_ev": 3.791}

{"substituent": "carbamoyl", "molecule": "NC(=O)c1ccc2nc[nH]c2c1", "product": "NC(=O)c1[c]cc2nc[nH]c2c1 + [H]", "bond_dissociation_enthalpy_ev": 4.815}
{"substituent": "tert-butyl", "molecule": "CC(C)(C)c1ccc2nc[nH]c2c1", "product": "CC(C)(C)c1[c]cc2nc[nH]c2c1 + [H]", "bond_dissociation_enthalpy_ev": 4.841}
{"substituent": "isopropyl", "molecule": "CC(C)c1ccc2nc[nH]c2c1", "product": "CC(C)c1[c]cc2nc[nH]c2c1 + [H]", "bond_dissociation_enthalpy_ev": 4.871}
{"substituent": "hydroxymethyl", "molecule": "OCc1ccc2nc[nH]c2c1", "product": "OCc1[c]cc2nc[nH]c2c1 + [H]", "bond_dissociation_enthalpy_ev": 4.904}
{"substituent": "acetamido", "molecule": "CC(=O)Nc1ccc2nc[nH]c2c1", "product": "CC(=O)Nc1[c]cc2nc[nH]c2c1 + [H]", "bond_dissociation_enthalpy_ev": 4.911}
{"substituent": "hydroxy", "molecule": "Oc1ccc2nc[nH]c2c1", "product": "Oc1[c]cc2nc[nH]c2c1 + [H]", "bond_dissociation_enthalpy_ev": 4.924}
{"substituent": "bromo", "molecule": "Brc1ccc2nc[nH]c2c1", "product": "Brc1[c]cc2nc[nH]c2c1 + [H]", "bond_dissociation_enthalpy_ev": 4.957}
{"substituent": "trifluoromethyl", "molecule": "FC(F)(F)c1ccc2nc[nH]c2c1", "product": "FC(F)(F)c1[c]cc2nc[nH]c2c1 + [H]", "bond_dissociation_enthalpy_ev": 4.963}

### Imine formation with methylamine with CN

{"substituent": "mercapto", "molecule": "O=C(CCCl)C(O)S", "product": "CN=C(CCCl)C(O)S + O", "reaction_enthalpy_ev": -0.073}
{"substituent": "2-hydroxyethyl", "molecule": "O=C(CCCl)C(O)CCO", "product": "CN=C(CCCl)C(O)CCO + O", "reaction_enthalpy_ev": -0.061}
{"substituent": "fluoromethyl", "molecule": "O=C(CCCl)C(O)CF", "product": "CN=C(CCCl)C(O)CF + O", "reaction_enthalpy_ev": -0.059}
{"substituent": "H", "molecule": "O=C(CO)CCCl", "product": "CN=C(CO)CCCl + O", "reaction_enthalpy_ev": -0.044}
{"substituent": "methoxycarbonyl", "molecule": "COC(=O)C(O)C(=O)CCCl", "product": "CN=C(CCCl)C(O)C(=O)OC + O", "reaction_enthalpy_ev": -0.039}
{"substituent": "chloromethyl", "molecule": "O=C(CCCl)C(O)CCl", "product": "CN=C(CCCl)C(O)CCl + O", "reaction_enthalpy_ev": -0.022}